Calculated proton affinities (gas phase, 298.15 K, machine-learned potential, ±1.8 kJ/mol)

**C=CCNCCl**

{"ion_formed": "C=CC[NH2+]CCl", "atom": "N", "proton_affinity_kj_per_mol": 882}

**C=CCNCF**

{"ion_formed": "C=CC[NH2+]CF", "atom": "N", "proton_affinity_kj_per_mol": 878}

**C=CCNCN**

{"ion_formed": "C=CC[NH2+]CN", "atom": "N", "proton_affinity_kj_per_mol": 955}
{"ion_formed": "C=CCNC[NH3+]", "atom": "N", "proton_affinity_kj_per_mol": 941}

**C=CCNCN(C)C**

{"ion_formed": "C=CCNC[NH+](C)C", "atom": "N", "proton_affinity_kj_per_mol": 985}
{"ion_formed": "C=CC[NH2+]CN(C)C", "atom": "N", "proton_affinity_kj_per_mol": 951}

**C=CCNCOC(C)=O**

{"ion_formed": "C=CC[NH2+]COC(C)=O", "atom": "N", "proton_affinity_kj_per_mol": 925}